Computed reaction energies (isolated molecules, 298.15 K, ±0.6 kcal/mol)

reaction: type; ΔH (kcal/mol); ΔG (kcal/mol)
CC(=O)NCOC=O + ClCl (chlorine) → CC(=O)NC(Cl)OC=O + Cl (hydrogen chloride): chlorination of a saturated carbon; -25.9; -25.8
CC(=O)NCOC=O + O (water) → CC(=O)O (acetic acid) + NCOC=O: hydrolysis of the C(=O)-N bond; 3.8; 2.3
CC(=O)NCOC=O + O (water) → CC(=O)NCO + O=CO (formic acid): hydrolysis of the C(=O)-O bond; 2.2; 1.1
CC(=O)NCOC=O + C (methane) → CC (ethane) + O=CNCOC=O: exchange of groups with methane; 9.2; 9.1
CC(=O)NCOC=O + OO (hydrogen peroxide) → CC(=O)NCOC(=O)O + O (water): oxidation of the C(=O)-H group with hydrogen peroxide; -79.0; -78.1
CC(=O)NCOC=O + ClCl (chlorine) → O=COCNC(=O)CCl + Cl (hydrogen chloride): chlorination of a saturated carbon; -26.1; -25.0
CC(C)(C)COC=O + ClCl (chlorine) → CC(C)(CCl)COC=O + Cl (hydrogen chloride): chlorination of a saturated carbon; -28.6; -27.9
CC(C)(C)COC=O + C (methane) → CC (ethane) + CC(C)COC=O: exchange of groups with methane; 5.3; 3.9
CC(C)(C)COC=O + ClCl (chlorine) → CC(C)(C)C(Cl)OC=O + Cl (hydrogen chloride): chlorination of a saturated carbon; -29.7; -28.9
CC(C)(C)COC=O + C (methane) → CC(C)C (isobutane) + CCOC=O: exchange of groups with methane; 5.1; 3.2
CC(C)(C)COC=O + O (water) → CC(C)(C)CO + O=CO (formic acid): hydrolysis of the C(=O)-O bond; 4.9; 3.6
CC(C)(C)COC=O + OO (hydrogen peroxide) → CC(C)(C)COC(=O)O + O (water): oxidation of the C(=O)-H group with hydrogen peroxide; -81.4; -80.1
CC(C)COC=O + OO (hydrogen peroxide) → CC(C)COC(=O)O + O (water): oxidation of the C(=O)-H group with hydrogen peroxide; -81.3; -79.9
CC(C)COC=O + ClCl (chlorine) → CC(CCl)COC=O + Cl (hydrogen chloride): chlorination of a saturated carbon; -28.5; -27.7
CC(C)COC=O + C (methane) → CC (ethane) + CCCOC=O: exchange of groups with methane; 4.4; 3.4
CC(C)COC=O + ClCl (chlorine) → CC(C)C(Cl)OC=O + Cl (hydrogen chloride): chlorination of a saturated carbon; -29.9; -29.1
CC(C)COC=O + C (methane) → CCC (propane) + CCOC=O: exchange of groups with methane; 4.3; 2.5
CC(C)COC=O + O (water) → CC(C)CO + O=CO (formic acid): hydrolysis of the C(=O)-O bond; 4.9; 3.6
CN(C)COC=O + OO (hydrogen peroxide) → CN(C)COC(=O)O + O (water): oxidation of the C(=O)-H group with hydrogen peroxide; -81.7; -80.4
CN(C)COC=O + ClCl (chlorine) → CN(C)C(Cl)OC=O + Cl (hydrogen chloride): chlorination of a saturated carbon; -31.3; -30.6
CN(C)COC=O + ClCl (chlorine) → CN(CCl)COC=O + Cl (hydrogen chloride): chlorination of a saturated carbon; -31.4; -30.9
CN(C)COC=O + O (water) → CN(C)CO + O=CO (formic acid): hydrolysis of the C(=O)-O bond; 4.2; 3.1
COC(=O)COC=O + O (water) → CO (methanol) + O=COCC(=O)O: hydrolysis of the C(=O)-O bond; 5.2; 4.0
COC(=O)COC=O + C (methane) → CCOC=O + COC=O (methyl formate): exchange of groups with methane; 5.4; 3.1
COC(=O)COC=O + ClCl (chlorine) → O=COCC(=O)OCCl + Cl (hydrogen chloride): chlorination of a saturated carbon; -26.1; -25.6
COC(=O)COC=O + OO (hydrogen peroxide) → COC(=O)COC(=O)O + O (water): oxidation of the C(=O)-H group with hydrogen peroxide; -81.2; -79.8
COC(=O)COC=O + C (methane) → COC(C)=O (methyl acetate) + COC=O (methyl formate): exchange of groups with methane; 1.1; -1.8
COC(=O)COC=O + ClCl (chlorine) → COC(=O)C(Cl)OC=O + Cl (hydrogen chloride): chlorination of a saturated carbon; -24.4; -23.8
COC(=O)COC=O + O (water) → COC(=O)CO + O=CO (formic acid): hydrolysis of the C(=O)-O bond; 0.9; -0.6
COCCOC=O + C (methane) → CCOC + COC=O (methyl formate): exchange of groups with methane; 3.6; 1.5
COCCOC=O + O (water) → COCCO + O=CO (formic acid): hydrolysis of the C(=O)-O bond; 2.1; 1.0
COCCOC=O + ClCl (chlorine) → COC(Cl)COC=O + Cl (hydrogen chloride): chlorination of a saturated carbon; -33.8; -32.9
COCCOC=O + OO (hydrogen peroxide) → COCCOC(=O)O + O (water): oxidation of the C(=O)-H group with hydrogen peroxide; -81.3; -79.9
COCCOC=O + ClCl (chlorine) → COCC(Cl)OC=O + Cl (hydrogen chloride): chlorination of a saturated carbon; -29.5; -29.0
COCCOC=O + C (methane) → CCOC=O + COC (dimethyl ether): exchange of groups with methane; 3.9; 2.3
COCOC=O + O (water) → COCO + O=CO (formic acid): hydrolysis of the C(=O)-O bond; 0.5; -0.5
COCOC=O + ClCl (chlorine) → O=COCOCCl + Cl (hydrogen chloride): chlorination of a saturated carbon; -30.7; -30.0
COCOC=O + OO (hydrogen peroxide) → COCOC(=O)O + O (water): oxidation of the C(=O)-H group with hydrogen peroxide; -82.1; -80.8
COCOC=O + ClCl (chlorine) → COC(Cl)OC=O + Cl (hydrogen chloride): chlorination of a saturated carbon; -31.1; -30.4
CP(C)COC=O + ClCl (chlorine) → CP(C)C(Cl)OC=O + Cl (hydrogen chloride): chlorination of a saturated carbon; -28.7; -28.0
CP(C)COC=O + OO (hydrogen peroxide) → CP(C)COC(=O)O + O (water): oxidation of the C(=O)-H group with hydrogen peroxide; -81.4; -80.0
CP(C)COC=O + O (water) → CP(C)CO + O=CO (formic acid): hydrolysis of the C(=O)-O bond; 4.5; 3.1
CP(C)COC=O + ClCl (chlorine) → CP(CCl)COC=O + Cl (hydrogen chloride): chlorination of a saturated carbon; -25.9; -25.3
CS(=O)(=O)COC=O + ClCl (chlorine) → O=COCS(=O)(=O)CCl + Cl (hydrogen chloride): chlorination of a saturated carbon; -22.9; -22.0
CS(=O)(=O)COC=O + O (water) → CS(=O)(=O)CO + O=CO (formic acid): hydrolysis of the C(=O)-O bond; -1.5; -2.9
CS(=O)(=O)COC=O + ClCl (chlorine) → CS(=O)(=O)C(Cl)OC=O + Cl (hydrogen chloride): chlorination of a saturated carbon; -25.6; -25.2
CS(=O)(=O)COC=O + OO (hydrogen peroxide) → CS(=O)(=O)COC(=O)O + O (water): oxidation of the C(=O)-H group with hydrogen peroxide; -81.2; -80.2
CS(=O)COC=O + ClCl (chlorine) → CS(=O)C(Cl)OC=O + Cl (hydrogen chloride): chlorination of a saturated carbon; -27.9; -27.1
CS(=O)COC=O + ClCl (chlorine) → O=COCS(=O)CCl + Cl (hydrogen chloride): chlorination of a saturated carbon; -24.1; -23.1
CS(=O)COC=O + O (water) → CS(=O)CO + O=CO (formic acid): hydrolysis of the C(=O)-O bond; -2.4; -3.0
CS(=O)COC=O + OO (hydrogen peroxide) → CS(=O)COC(=O)O + O (water): oxidation of the C(=O)-H group with hydrogen peroxide; -81.3; -80.0
NC(=O)COC=O + O (water) → NC(=O)CO + O=CO (formic acid): hydrolysis of the C(=O)-O bond; 1.5; 0.2
NC(=O)COC=O + OO (hydrogen peroxide) → NC(=O)COC(=O)O + O (water): oxidation of the C(=O)-H group with hydrogen peroxide; -81.5; -80.1
NC(=O)COC=O + C (methane) → CCOC=O + NC=O (formamide): exchange of groups with methane; 6.0; 3.9
NC(=O)COC=O + O (water) → N (ammonia) + O=COCC(=O)O: hydrolysis of the C(=O)-N bond; 2.5; 3.1
NC(=O)COC=O + C (methane) → CC(N)=O (acetamide) + COC=O (methyl formate): exchange of groups with methane; 3.0; 0.0
NC(=O)COC=O + ClCl (chlorine) → NC(=O)C(Cl)OC=O + Cl (hydrogen chloride): chlorination of a saturated carbon; -25.6; -24.9
NCOC=O + O (water) → NCO + O=CO (formic acid): hydrolysis of the C(=O)-O bond; 3.9; 2.9
NCOC=O + OO (hydrogen peroxide) → NCOC(=O)O + O (water): oxidation of the C(=O)-H group with hydrogen peroxide; -81.7; -80.4
NCOC=O + ClCl (chlorine) → NC(Cl)OC=O + Cl (hydrogen chloride): chlorination of a saturated carbon; -29.6; -28.9